Geometry (computed, isolated molecules, Å, at the energy minimum):

27
C9H13N3O2
C 1.1788 -2.2606 1.3212
C -0.2533 -0.1906 0.3309
H 2.8159 -3.3870 1.7463
H -2.7139 1.4178 -1.4706
N -0.6274 -0.8427 1.4265
H 0.4475 2.4400 0.2898
C 1.3902 -0.0462 -1.6620
N 0.0586 -1.8732 1.9169
H -2.6560 0.6137 1.4598
C -1.1396 0.9910 -0.0587
H -2.6016 2.2727 0.8386
H 2.5597 -1.9710 -0.3220
O 2.6866 0.3157 -1.5967
H 0.2090 2.0620 -1.4257
O 0.7453 0.0226 -2.6738
H -1.3795 1.7011 1.9854
C -2.0738 0.5761 -1.2019
N 1.8191 -3.3527 1.8658
H -2.7125 -0.2474 -0.8818
C 0.9152 -0.6004 -0.3595
C -0.2951 2.2021 -0.4730
H -1.5180 0.2674 -2.0836
C 1.6528 -1.6348 0.1616
H 2.9287 0.6103 -2.4847
H -0.9488 3.0672 -0.5838
C -1.9979 1.4143 1.1355
H 1.5100 -3.5674 2.7996
SMILES: CC(C)(C)c1nnc(N)cc1C(=O)O

21
C9H9NS2
C 0.2313 1.0914 2.4955
H 1.3771 1.0038 -2.5011
C 0.0080 -0.8314 0.0125
H -0.0315 1.4712 1.5089
C -1.2806 -0.9698 -0.5089
H -2.6057 -0.5304 -2.1402
N -1.2628 1.3482 -4.7425
C 0.9595 -0.1161 -0.7121
S -0.4398 -0.5607 2.7286
C -0.9874 0.8779 -3.7205
H 1.4348 -1.4108 1.5036
H 2.1422 0.7182 3.8341
H -0.2492 1.7163 3.2436
C -1.6114 -0.4168 -1.7340
H 1.9575 -0.0006 -0.3104
H 0.0044 -2.4478 1.4268
C 0.3580 -1.4205 1.3460
C 0.6389 0.4490 -1.9407
H -2.0278 -1.5099 0.0567
S 2.0327 1.2412 2.6075
C -0.6481 0.2976 -2.4535
SMILES: N#Cc1ccc(CSCS)cc1

22
C8H12OS
S -5.0860 -0.5600 1.8525
H 4.7316 1.4166 -0.9068
H 1.1297 0.8704 -2.6734
H 3.3558 1.8433 -2.7595
H 2.3516 -0.4005 -2.6533
H 2.0201 -0.5988 -0.1116
H 2.6069 2.2531 -1.2034
O 4.0598 0.7711 -1.1276
C -2.3624 -1.0691 2.2972
H -2.5140 -0.0737 0.3587
C 1.9120 0.4106 -2.0674
C -1.8345 -0.5405 1.0631
H -4.5150 -0.1913 0.7030
H -3.8996 -1.5292 3.6496
H -0.6680 0.4008 -1.1780
H -1.6391 -1.4852 2.9887
C 3.0026 1.4337 -1.8096
C 0.0266 -0.0660 -0.4856
C 1.3280 -0.1331 -0.8042
C -0.5250 -0.5914 0.7432
H 0.1688 -1.0548 1.4378
C -3.6499 -1.1061 2.6865
SMILES: OCC/C=C/C=C/C=C\S